**Conformers, calculated (gas phase, atoms numbered as in the SMILES, hydrogens last, machine-learned potential, ±0.1 kcal/mol)**

**O=C(O)COC(=O)OCc1ccc([N+](=O)[O-])cc1**

{"conformer": "1", "shape": "O1-C2-O3-H19 -1°; O1-C2-C4-O5 -1°; C2-C4-O5-C6 74°; C4-O5-C6-O7 6°; O5-C6-O8-C9 -177°", "delta_e_kcal_per_mol": 0.00}
{"conformer": "2", "shape": "O1-C2-O3-H19 2°; O1-C2-C4-O5 -171°; C2-C4-O5-C6 71°; C4-O5-C6-O7 2°; O5-C6-O8-C9 -176°", "delta_e_kcal_per_mol": 0.94}
{"conformer": "3", "shape": "O1-C2-O3-H19 2°; O1-C2-C4-O5 -169°; C2-C4-O5-C6 70°; C4-O5-C6-O7 1°; O5-C6-O8-C9 180°", "delta_e_kcal_per_mol": 1.92}
{"conformer": "4", "shape": "O1-C2-O3-H19 0°; O1-C2-C4-O5 0°; C2-C4-O5-C6 -179°; C4-O5-C6-O7 0°; O5-C6-O8-C9 -177°", "delta_e_kcal_per_mol": 2.40}
{"conformer": "5", "shape": "O1-C2-O3-H19 -1°; O1-C2-C4-O5 3°; C2-C4-O5-C6 74°; C4-O5-C6-O7 9°; O5-C6-O8-C9 10°", "delta_e_kcal_per_mol": 2.80}

**O=C(O)COC(=O)OCc1ccncc1**

{"conformer": "1", "shape": "O1-C2-O3-H16 0°; O1-C2-C4-O5 -3°; C2-C4-O5-C6 -73°; C4-O5-C6-O7 -5°; O5-C6-O8-C9 -180°", "delta_e_kcal_per_mol": 0.00}
{"conformer": "2", "shape": "O1-C2-O3-H16 0°; O1-C2-C4-O5 2°; C2-C4-O5-C6 73°; C4-O5-C6-O7 7°; O5-C6-O8-C9 180°", "delta_e_kcal_per_mol": 0.03}
{"conformer": "3", "shape": "O1-C2-O3-H16 -2°; O1-C2-C4-O5 170°; C2-C4-O5-C6 -70°; C4-O5-C6-O7 -4°; O5-C6-O8-C9 -175°", "delta_e_kcal_per_mol": 0.31}
{"conformer": "4", "shape": "O1-C2-O3-H16 2°; O1-C2-C4-O5 -173°; C2-C4-O5-C6 72°; C4-O5-C6-O7 2°; O5-C6-O8-C9 -177°", "delta_e_kcal_per_mol": 0.53}
{"conformer": "5", "shape": "O1-C2-O3-H16 -2°; O1-C2-C4-O5 175°; C2-C4-O5-C6 -73°; C4-O5-C6-O7 -3°; O5-C6-O8-C9 180°", "delta_e_kcal_per_mol": 0.90}

**O=C(OCB(O)O)OCC(F)F**

{"conformer": "1", "shape": "O1-C2-O3-C4 -6°; C2-O3-C4-B5 73°; O3-C4-B5-O6 130°; C4-B5-O6-H15 176°; C4-B5-O7-H16 -5°; hydrogen bond O7-H···O1 1.90 Å", "delta_e_kcal_per_mol": 0.00}
{"conformer": "2", "shape": "O1-C2-O3-C4 0°; C2-O3-C4-B5 -79°; O3-C4-B5-O6 167°; C4-B5-O6-H15 177°; C4-B5-O7-H16 -1°", "delta_e_kcal_per_mol": 1.23}
{"conformer": "3", "shape": "O1-C2-O3-C4 -6°; C2-O3-C4-B5 73°; O3-C4-B5-O6 129°; C4-B5-O6-H15 176°; C4-B5-O7-H16 -4°; hydrogen bond O7-H···O1 1.90 Å", "delta_e_kcal_per_mol": 1.25}
{"conformer": "4", "shape": "O1-C2-O3-C4 1°; C2-O3-C4-B5 54°; O3-C4-B5-O6 37°; C4-B5-O6-H15 -180°; C4-B5-O7-H16 11°", "delta_e_kcal_per_mol": 1.99}

**O=C(OCBr)OCC(F)F**

{"conformer": "1", "shape": "O1-C2-O3-C4 6°; C2-O3-C4-Br5 83°; O1-C2-O6-C7 2°; C2-O6-C7-C8 -79°; O6-C7-C8-F9 -63°", "delta_e_kcal_per_mol": 0.00}
{"conformer": "2", "shape": "O1-C2-O3-C4 -5°; C2-O3-C4-Br5 -85°; O1-C2-O6-C7 -1°; C2-O6-C7-C8 -179°; O6-C7-C8-F9 -175°", "delta_e_kcal_per_mol": 0.37}
{"conformer": "3", "shape": "O1-C2-O3-C4 5°; C2-O3-C4-Br5 84°; O1-C2-O6-C7 0°; C2-O6-C7-C8 -174°; O6-C7-C8-F9 69°", "delta_e_kcal_per_mol": 0.54}
{"conformer": "4", "shape": "O1-C2-O3-C4 -4°; C2-O3-C4-Br5 -84°; O1-C2-O6-C7 -5°; C2-O6-C7-C8 -99°; O6-C7-C8-F9 56°", "delta_e_kcal_per_mol": 1.30}
{"conformer": "5", "shape": "O1-C2-O3-C4 0°; C2-O3-C4-Br5 178°; O1-C2-O6-C7 -2°; C2-O6-C7-C8 80°; O6-C7-C8-F9 63°", "delta_e_kcal_per_mol": 2.44}

**O=C(OCBr)OCc1ccc(F)cc1**

{"conformer": "1", "shape": "O1-C2-O3-C4 5°; C2-O3-C4-Br5 84°; O1-C2-O6-C7 4°; C2-O6-C7-C8 82°; O6-C7-C8-C9 80°", "delta_e_kcal_per_mol": 0.00}
{"conformer": "2", "shape": "O1-C2-O3-C4 5°; C2-O3-C4-Br5 83°; O1-C2-O6-C7 -1°; C2-O6-C7-C8 -178°; O6-C7-C8-C9 60°", "delta_e_kcal_per_mol": 1.06}
{"conformer": "3", "shape": "O1-C2-O3-C4 5°; C2-O3-C4-Br5 84°; O1-C2-O6-C7 1°; C2-O6-C7-C8 -179°; O6-C7-C8-C9 -62°", "delta_e_kcal_per_mol": 1.13}
{"conformer": "4", "shape": "O1-C2-O3-C4 0°; C2-O3-C4-Br5 -178°; O1-C2-O6-C7 4°; C2-O6-C7-C8 82°; O6-C7-C8-C9 78°", "delta_e_kcal_per_mol": 2.39}
{"conformer": "5", "shape": "O1-C2-O3-C4 -172°; C2-O3-C4-Br5 76°; O1-C2-O6-C7 8°; C2-O6-C7-C8 82°; O6-C7-C8-C9 80°", "delta_e_kcal_per_mol": 2.69}

**O=C(OCBr)OCc1ccco1**

{"conformer": "1", "shape": "O1-C2-O3-C4 5°; C2-O3-C4-Br5 84°; O1-C2-O6-C7 4°; C2-O6-C7-C8 81°; O6-C7-C8-C9 -95°", "delta_e_kcal_per_mol": 0.00}
{"conformer": "2", "shape": "O1-C2-O3-C4 5°; C2-O3-C4-Br5 82°; O1-C2-O6-C7 -4°; C2-O6-C7-C8 -80°; O6-C7-C8-C9 91°", "delta_e_kcal_per_mol": 0.05}
{"conformer": "3", "shape": "O1-C2-O3-C4 5°; C2-O3-C4-Br5 83°; O1-C2-O6-C7 0°; C2-O6-C7-C8 177°; O6-C7-C8-C9 104°", "delta_e_kcal_per_mol": 0.85}
{"conformer": "4", "shape": "O1-C2-O3-C4 5°; C2-O3-C4-Br5 84°; O1-C2-O6-C7 -6°; C2-O6-C7-C8 -80°; O6-C7-C8-C9 -17°", "delta_e_kcal_per_mol": 1.92}
{"conformer": "5", "shape": "O1-C2-O3-C4 0°; C2-O3-C4-Br5 179°; O1-C2-O6-C7 -4°; C2-O6-C7-C8 -80°; O6-C7-C8-C9 93°", "delta_e_kcal_per_mol": 2.40}